Calculated bond lengths and angles (isolated molecules, atoms numbered as in the SMILES, hydrogens last)

COCOC(=O)NCC#N

bond: length (Å)
- C1-O2: 1.421
- O2-C3: 1.375
- C3-O4: 1.439
- O4-C5: 1.347
- C5=O6: 1.207
- C5-N7: 1.365
- N7-C8: 1.440
- C8-C9: 1.474
- C9#N10: 1.156
- C1-H11: 1.085
- C1-H12: 1.090
- C1-H13: 1.091
- C3-H14: 1.090
- C3-H15: 1.084
- N7-H16: 1.005
- C8-H17: 1.087
- C8-H18: 1.088

angle: value (degrees)
- C1-O2-C3: 113.9
- O2-C3-O4: 111.7
- C3-O4-C5: 116.6
- O4-C5-O6: 126.0
- O4-C5-N7: 109.5
- O6-C5-N7: 124.5
- C5-N7-C8: 119.3
- N7-C8-C9: 112.8
- C8-C9-N10: 178.4

O=C(O)/C=C/[C@H]1C[C@@H]1F

bond: length (Å)
- O1=C2: 1.206
- C2-O3: 1.351
- C2-C4: 1.471
- C4=C5: 1.337
- C5-C6: 1.473
- C6-C7: 1.517
- C7-C8: 1.481
- C8-F9: 1.363
- C8-C6: 1.502
- O3-H10: 0.965
- C4-H11: 1.080
- C5-H12: 1.083
- C6-H13: 1.081
- C7-H14: 1.079
- C7-H15: 1.079
- C8-H16: 1.080

angle: value (degrees)
- O1-C2-O3: 122.3
- O1-C2-C4: 123.9
- O3-C2-C4: 113.8
- C2-C4-C5: 123.3
- C4-C5-C6: 125.3
- C5-C6-C7: 122.7
- C5-C6-C8: 119.0
- C7-C6-C8: 58.8
- C6-C7-C8: 60.1
- C7-C8-F9: 117.7
- C7-C8-C6: 61.1
- F9-C8-C6: 117.4

CN(C)CC(=N)OCS

bond: length (Å)
- C1-N2: 1.453
- N2-C3: 1.456
- N2-C4: 1.448
- C4-C5: 1.509
- C5=N6: 1.266
- C5-O7: 1.348
- O7-C8: 1.423
- C8-S9: 1.800
- C1-H10: 1.088
- C1-H11: 1.088
- C1-H12: 1.100
- C3-H13: 1.088
- C3-H14: 1.100
- C3-H15: 1.088
- C4-H16: 1.100
- C4-H17: 1.091
- N6-H18: 1.018
- C8-H19: 1.085
- C8-H20: 1.085
- S9-H21: 1.337

angle: value (degrees)
- C1-N2-C3: 110.2
- C1-N2-C4: 110.9
- C3-N2-C4: 110.6
- N2-C4-C5: 111.6
- C4-C5-N6: 127.3
- C4-C5-O7: 110.3
- N6-C5-O7: 122.4
- C5-O7-C8: 115.6
- O7-C8-S9: 114.1

COC(=O)c1cc(Cl)ccn1

bond: length (Å)
- C1-O2: 1.432
- O2-C3: 1.328
- C3=O4: 1.207
- C3-C5: 1.501
- C5:C6: 1.392
- C6:C7: 1.385
- C7-Cl8: 1.723
- C7:C9: 1.386
- C9:C10: 1.390
- C10:N11: 1.332
- N11:C5: 1.334
- C1-H12: 1.083
- C1-H13: 1.087
- C1-H14: 1.087
- C6-H15: 1.079
- C9-H16: 1.079
- C10-H17: 1.082

angle: value (degrees)
- C1-O2-C3: 114.1
- O2-C3-O4: 124.4
- O2-C3-C5: 113.0
- O4-C3-C5: 122.6
- C3-C5-C6: 117.0
- C3-C5-N11: 118.7
- C6-C5-N11: 124.3
- C5-C6-C7: 117.4
- C6-C7-Cl8: 120.1
- C6-C7-C9: 119.7
- Cl8-C7-C9: 120.1
- C7-C9-C10: 117.7
- C9-C10-N11: 124.0
- C10-N11-C5: 116.9

CCc1cc(F)c(C#N)c(Cl)n1

bond: length (Å)
- C1-C2: 1.528
- C2-C3: 1.498
- C3:C4: 1.390
- C4:C5: 1.380
- C5-F6: 1.325
- C5:C7: 1.390
- C7-C8: 1.426
- C8#N9: 1.158
- C7:C10: 1.404
- C10-Cl11: 1.719
- C10:N12: 1.314
- N12:C3: 1.344
- C1-H13: 1.088
- C1-H14: 1.090
- C1-H15: 1.088
- C2-H16: 1.090
- C2-H17: 1.090
- C4-H18: 1.079

angle: value (degrees)
- C1-C2-C3: 111.2
- C2-C3-C4: 121.6
- C2-C3-N12: 116.0
- C4-C3-N12: 122.4
- C3-C4-C5: 117.8
- C4-C5-F6: 119.9
- C4-C5-C7: 121.2
- F6-C5-C7: 118.9
- C5-C7-C8: 121.2
- C5-C7-C10: 115.7
- C8-C7-C10: 123.1
- C7-C8-N9: 179.4
- C7-C10-Cl11: 118.5
- C7-C10-N12: 124.5